Bond dissociation enthalpy by substituent (computed, gas phase, 298.15 K, ±0.5 kcal/mol)

substituent	molecule	product	bond dissociation enthalpy (kcal/mol)
methoxy	COCCCc1ccccc1	COC[CH]Cc1ccccc1 + [H]	100.4
H	CCCc1ccccc1	C[CH]Cc1ccccc1 + [H]	99.1
aminomethyl	NCCCCc1ccccc1	NCC[CH]Cc1ccccc1 + [H]	98.6
diazomethyl	[N-]=[N+]=CCCCc1ccccc1	[N-]=[N+]=CC[CH]Cc1ccccc1 + [H]	99.6
amino	NCCCc1ccccc1	NC[CH]Cc1ccccc1 + [H]	100.3